Relaxed molecules, calculated positions (nm). Atoms in the order of the SMILES, hydrogens last

C(=C/C1CC1)/C=N/C1CC1

C1: at (-0.0190, 0.1340, 0.0250)
C2: at (-0.0885, 0.1266, 0.1396)
C3: at (-0.1283, 0.0052, 0.2124)
C4: at (-0.2586, 0.0075, 0.2888)
C5: at (-0.1291, 0.0098, 0.3635)
C6: at (0.0310, 0.0203, -0.0504)
N7: at (0.0945, 0.0376, -0.1600)
C8: at (0.1398, -0.0788, -0.2275)
C9: at (0.2689, -0.0660, -0.3035)
C10: at (0.1390, -0.0732, -0.3778)
H11: at (0.0029, 0.2309, -0.0180)
H12: at (-0.1200, 0.2197, 0.1857)
H13: at (-0.1012, -0.0897, 0.1686)
H14: at (-0.3161, 0.0987, 0.2845)
H15: at (-0.3169, -0.0833, 0.2904)
H16: at (-0.0987, -0.0793, 0.4161)
H17: at (-0.0991, 0.1027, 0.4097)
H18: at (0.0131, -0.0802, -0.0112)
H19: at (0.1183, -0.1747, -0.1809)
H20: at (0.3175, 0.0301, -0.2976)
H21: at (0.3342, -0.1518, -0.3055)
H22: at (0.1013, 0.0180, -0.4213)
H23: at (0.1150, -0.1641, -0.4307)

Bonds of each atom but hydrogen, with their lengths:
C1: C2 0.1342, C6 0.1453, H11 0.1083
C2: C1 0.1342, C3 0.1470, H12 0.1086
C3: C2 0.1470, C4 0.1511, C5 0.1512, H13 0.1080
C4: C3 0.1511, C5 0.1495, H14 0.1079, H15 0.1079
C5: C3 0.1512, C4 0.1495, H16 0.1078, H17 0.1080
C6: C1 0.1453, N7 0.1278, H18 0.1093
N7: C6 0.1278, C8 0.1420
C8: N7 0.1420, C9 0.1504, C10 0.1504, H19 0.1088
C9: C8 0.1504, C10 0.1498, H20 0.1079, H21 0.1078
C10: C8 0.1504, C9 0.1498, H22 0.1078, H23 0.1079

C1=C2 Z: C6 and C3 on the same side
C6=N7 E: C1 and C8 on opposite sides

O=C(O)CCCC(=O)OO

O1: at (-0.1576, -0.1039, -0.1665)
C2: at (-0.1417, 0.0119, -0.1949)
O3: at (-0.1678, 0.0608, -0.3178)
C4: at (-0.0929, 0.1197, -0.1020)
C5: at (-0.0504, 0.0669, 0.0339)
C6: at (0.0747, -0.0195, 0.0258)
C7: at (0.1229, -0.0590, 0.1623)
O8: at (0.1068, 0.0018, 0.2653)
O9: at (0.1916, -0.1744, 0.1573)
O10: at (0.2426, -0.2083, 0.2874)
H11: at (-0.1996, -0.0135, -0.3706)
H12: at (-0.0119, 0.1731, -0.1519)
H13: at (-0.1743, 0.1916, -0.0919)
H14: at (-0.1316, 0.0089, 0.0774)
H15: at (-0.0314, 0.1509, 0.1006)
H16: at (0.1565, 0.0358, -0.0212)
H17: at (0.0576, -0.1092, -0.0333)
H18: at (0.2064, -0.1338, 0.3398)

Bonds of each atom but hydrogen, with their lengths:
O1: C2 0.1203
C2: O1 0.1203, O3 0.1348, C4 0.1504
O3: C2 0.1348, H11 0.0965
C4: C2 0.1504, C5 0.1519, H12 0.1091, H13 0.1091
C5: C4 0.1519, C6 0.1523, H14 0.1089, H15 0.1089
C6: C5 0.1523, C7 0.1501, H16 0.1094, H17 0.1088
C7: C6 0.1501, O8 0.1207, O9 0.1344
O8: C7 0.1207
O9: C7 0.1344, O10 0.1438
O10: O9 0.1438, H18 0.0980

C[C@H]1C(=O)N[C@@H]1CC#N

C1: at (0.0511, 0.2167, 0.0245)
C2: at (0.0247, 0.0873, -0.0492)
C3: at (0.1507, 0.0062, -0.0849)
O4: at (0.2516, 0.0276, -0.1462)
N5: at (0.1052, -0.1024, -0.0142)
C6: at (-0.0155, -0.0365, 0.0351)
C7: at (-0.1451, -0.1058, -0.0044)
C8: at (-0.1568, -0.2360, 0.0612)
N9: at (-0.1608, -0.3382, 0.1150)
H10: at (-0.0417, 0.2616, 0.0597)
H11: at (0.1009, 0.2876, -0.0412)
H12: at (0.1158, 0.1994, 0.1106)
H13: at (-0.0402, 0.1021, -0.1356)
H14: at (0.1518, -0.1865, 0.0157)
H15: at (-0.0135, -0.0176, 0.1425)
H16: at (-0.1473, -0.1207, -0.1124)
H17: at (-0.2308, -0.0445, 0.0235)

Bonds of each atom but hydrogen, with their lengths:
C1: C2 0.1512, H10 0.1089, H11 0.1087, H12 0.1091
C2: C1 0.1512, C3 0.1540, C6 0.1551, H13 0.1091
C3: C2 0.1540, O4 0.1200, N5 0.1373
O4: C3 0.1200
N5: C3 0.1373, C6 0.1461, H14 0.1007
C6: C2 0.1551, N5 0.1461, C7 0.1522, H15 0.1091
C7: C6 0.1522, C8 0.1463, H16 0.1090, H17 0.1090
C8: C7 0.1463, N9 0.1156
N9: C8 0.1156